A relaxed molecule: calculated positions (pm); atoms in the order of the SMILES, hydrogens last

C1: at (98.9, -193.6, -302.7)
O2: at (43.4, -147.8, -181.7)
C3: at (140.5, -84.8, -100.6)
C4: at (76.6, -46.6, 31.2)
N5: at (32.7, -167.5, 99.9)
C6: at (-35.0, 55.4, 9.7)
N7: at (-100.5, 92.4, 134.3)
C8: at (-225.5, 161.0, 107.4)
C9: at (-15.2, 176.3, 216.8)
H10: at (179.4, -265.4, -284.3)
H11: at (138.9, -110.6, -361.7)
H12: at (19.5, -242.4, -358.6)
H13: at (179.6, 4.2, -151.3)
H14: at (223.6, -153.7, -82.0)
H15: at (155.9, -0.8, 91.0)
H16: at (-22.9, -222.1, 35.1)
H17: at (-29.8, -140.2, 174.9)
H18: at (-109.8, 10.6, -55.8)
H19: at (5.4, 144.4, -41.7)
H20: at (-210.6, 254.8, 51.5)
H21: at (-290.9, 96.3, 49.1)
H22: at (-275.1, 184.9, 201.3)
H23: at (75.2, 122.9, 245.2)
H24: at (-68.3, 203.1, 308.0)
H25: at (14.0, 269.1, 165.0)

SMILES: COC[C@H](N)CN(C)C